## Bond dissociation enthalpy by substituent, computed (isolated molecules, 298.15 K, ±0.5 kcal/mol)

substituent	molecule	product	bond dissociation enthalpy (kcal/mol)
hydroxy	CSc1ccc(O)s1	CSc1[c]cc(O)s1 + [H]	115.7
benzyl	CSc1ccc(Cc2ccccc2)s1	CSc1[c]cc(Cc2ccccc2)s1 + [H]	115.8
phenyl	CSc1ccc(-c2ccccc2)s1	CSc1[c]cc(-c2ccccc2)s1 + [H]	116.0
methylsulfinyl	CSc1ccc(S(C)=O)s1	CSc1[c]cc(S(C)=O)s1 + [H]	116.0
methoxycarbonyl	COC(=O)c1ccc(SC)s1	COC(=O)c1c[c]c(SC)s1 + [H]	116.5

substituent	molecule	product	bond dissociation enthalpy (kcal/mol)
cyclopropyl	CC(=O)NCC(=O)CC1CC1	[CH2]NC(C)=O + O=[C]CC1CC1	78.7
silyl	CC(=O)NCC(=O)C[SiH3]	[CH2]NC(C)=O + O=[C]C[SiH3]	78.8
carbamoyl	CC(=O)NCC(=O)CC(N)=O	[CH2]NC(C)=O + NC(=O)C[C]=O	79.1
carboxy	CC(=O)NCC(=O)CC(=O)O	[CH2]NC(C)=O + O=[C]CC(=O)O	79.3
phenyl	CC(=O)NCC(=O)Cc1ccccc1	[CH2]NC(C)=O + O=[C]Cc1ccccc1	79.4